**Conformers (computed, gas phase, atoms numbered as in the SMILES, hydrogens last, ±0.1 kcal/mol)**

**CCO[C@@](NC)(N(O)/C=C\n1ccnn1)n1nnc(Br)n1**

conformer,shape,relative energy (kcal/mol)
1,C1-C2-O3-C4 174°; C2-O3-C4-N5 -58°; O3-C4-N5-C6 -55°; O3-C4-N7-O8 179°; C4-N7-O8-H31 145°; hydrogen bond O8-H···N15 1.82 Å,0.00
2,C1-C2-O3-C4 73°; C2-O3-C4-N5 41°; O3-C4-N5-C6 72°; O3-C4-N7-O8 175°; C4-N7-O8-H31 147°; hydrogen bond O8-H···N15 1.81 Å,0.34
3,C1-C2-O3-C4 162°; C2-O3-C4-N5 171°; O3-C4-N5-C6 -180°; O3-C4-N7-O8 171°; C4-N7-O8-H31 -135°; hydrogen bond O8-H···N15 1.93 Å,2.43
4,C1-C2-O3-C4 171°; C2-O3-C4-N5 177°; O3-C4-N5-C6 -57°; O3-C4-N7-O8 -172°; C4-N7-O8-H31 -93°; hydrogen bond O8-H···N21 2.12 Å,2.46
5,C1-C2-O3-C4 171°; C2-O3-C4-N5 172°; O3-C4-N5-C6 -173°; O3-C4-N7-O8 177°; C4-N7-O8-H31 -98°; hydrogen bond O8-H···N21 2.26 Å,3.36

**FC(F)(F)c1ccc(C[SiH2][C@@H]2CO2)cc1**

conformer,shape,relative energy (kcal/mol)
1,F1-C2-C5-C6 -90°; C7-C8-C9-Si10 92°; C8-C9-Si10-C11 55°; C9-Si10-C11-C12 125°,0.00
2,F1-C2-C5-C6 85°; C7-C8-C9-Si10 92°; C8-C9-Si10-C11 55°; C9-Si10-C11-C12 126°,0.00
3,F1-C2-C5-C6 148°; C7-C8-C9-Si10 106°; C8-C9-Si10-C11 -64°; C9-Si10-C11-C12 50°,0.75
4,F1-C2-C5-C6 -88°; C7-C8-C9-Si10 -94°; C8-C9-Si10-C11 57°; C9-Si10-C11-C12 -94°,1.01
5,F1-C2-C5-C6 -33°; C7-C8-C9-Si10 -95°; C8-C9-Si10-C11 57°; C9-Si10-C11-C12 -95°,1.01

**O=C(N[C@@H]1Cc2snc(S)c21)N1CCC[C@@H]2CCCC[C@@H]21**

conformer,shape,relative energy (kcal/mol)
1,O1-C2-N3-C4 -115°; C2-N3-C4-C5 23°; N8-C9-S10-H26 -177°; O1-C2-N12-C13 6°; C15 on C16 axial; N12 on C21 equatorial,0.00
2,O1-C2-N3-C4 10°; C2-N3-C4-C5 172°; N8-C9-S10-H26 179°; O1-C2-N12-C13 161°,0.97
3,O1-C2-N3-C4 12°; C2-N3-C4-C5 -108°; N8-C9-S10-H26 -2°; O1-C2-N12-C13 3°; C15 on C16 axial; N12 on C21 equatorial,1.05
4,O1-C2-N3-C4 3°; C2-N3-C4-C5 -115°; N8-C9-S10-H26 2°; O1-C2-N12-C13 179°; C15 on C16 axial; N12 on C21 equatorial,1.27
5,O1-C2-N3-C4 -8°; C2-N3-C4-C5 -77°; N8-C9-S10-H26 1°; O1-C2-N12-C13 -9°,2.46